# Acidities, computed (isolated molecules, 298.15 K, machine-learned potential, ±2 kJ/mol)

## CC(C)c1cnc(OC=O)c(SCNS(=O)(=O)c2ccccc2)n1

{"ion_formed": "CC(C)c1cnc(OC=O)c(SC[N-]S(=O)(=O)c2ccccc2)n1", "atom": "N", "deprotonation_enthalpy_kj_per_mol": 1389}

## N#Cc1ccc(C2CC(=O)NC2=O)cc1

{"ion_formed": "N#Cc1ccc([C-]2CC(=O)NC2=O)cc1", "atom": "C", "deprotonation_enthalpy_kj_per_mol": 1368}
{"ion_formed": "N#Cc1ccc(C2CC(=O)[N-]C2=O)cc1", "atom": "N", "deprotonation_enthalpy_kj_per_mol": 1387}
{"ion_formed": "N#Cc1ccc(C2[CH-]C(=O)NC2=O)cc1", "atom": "C", "deprotonation_enthalpy_kj_per_mol": 1449}

## CC=CC(N)=O

{"ion_formed": "CC=CC([NH-])=O", "atom": "N", "deprotonation_enthalpy_kj_per_mol": 1505}

## NC=CC[SiH3]

{"ion_formed": "[NH-]C=CC[SiH3]", "atom": "N", "deprotonation_enthalpy_kj_per_mol": 1547}

## CC#CCCCCC(C)=O

{"ion_formed": "CC#CCCC[CH-]C(C)=O", "atom": "C", "deprotonation_enthalpy_kj_per_mol": 1524}
{"ion_formed": "[CH2-]C(=O)CCCCC#CC", "atom": "C", "deprotonation_enthalpy_kj_per_mol": 1530}

## CCC(C)(C)c1nccn1C(O)C(OC)c1cc(C)c(F)nn1

{"ion_formed": "CCC(C)(C)c1nccn1C([O-])C(OC)c1cc(C)c(F)nn1", "atom": "O", "deprotonation_enthalpy_kj_per_mol": 1436}

## O=Cc1cnccc1C(=O)O

{"ion_formed": "O=Cc1cnccc1C(=O)[O-]", "atom": "O", "deprotonation_enthalpy_kj_per_mol": 1359}

## CC(O)S(C)(=O)=O

{"ion_formed": "CC([O-])S(C)(=O)=O", "atom": "O", "deprotonation_enthalpy_kj_per_mol": 1459}
{"ion_formed": "[CH2-]S(=O)(=O)C(C)O", "atom": "C", "deprotonation_enthalpy_kj_per_mol": 1511}
{"ion_formed": "C[C-](O)S(C)(=O)=O", "atom": "C", "deprotonation_enthalpy_kj_per_mol": 1561}